## Reaction enthalpies from bond strengths (calculated, gas phase, 298.15 K, bond dissociation enthalpies in kJ/mol, from a machine-learned potential, ±2 kJ/mol)

COC(=S)CCC#N + methane (C) → CCCC#N + COC=S: ΔH 30.5 kJ/mol
  broken: C-C in COC(=S)CCC#N 377.8, C-H in methane (C) 438.0
  formed: C-C in CCCC#N 381.9, C-H in COC=S 403.4